Enthalpies of isomers (calculated, gas phase, 298.15 K, from a machine-learned potential, ±0.2 kcal/mol)

**C7H9NO4S**

isomer,ΔH relative to the lowest isomer listed (kcal/mol)
O=[N+]([O-])[C@@H](O)[C@H](O)Cc1cccs1,0.1
O=[N+]([O-])[C@@H](O)[C@@H](O)Cc1cccs1,0.0

**C9H17NO2**

isomer,ΔH relative to the lowest isomer listed (kcal/mol)
CC(=O)O[C@@H]1CC[C@H](N(C)C)C1,0.7
CC(=O)O[C@@H]1CC[C@@H](N(C)C)C1,0.0

**C6H12N2**

isomer,ΔH relative to the lowest isomer listed (kcal/mol)
C=CCN(C)/C=C/N,2.6
C=CCN(C)/C=C\N,0.0